Geometry and vibrations of COC(=O)C/C=C/c1cccc(S(C)(=O)=O)c1, C12H14O4S, calculated (gas phase, Å, at the energy minimum)

31
COC(=O)C/C=C/c1cccc(S(C)(=O)=O)c1 C12H14O4S
C 2.394 -0.585 5.491
O 1.707 -1.411 4.544
C 1.186 -0.745 3.502
O 1.290 0.444 3.350
C 0.443 -1.685 2.583
C 0.042 -1.028 1.304
C 0.292 -1.557 0.103
C -0.085 -0.976 -1.191
C 0.419 -1.544 -2.365
C 0.092 -1.037 -3.618
C -0.750 0.061 -3.727
C -1.252 0.628 -2.559
S -2.324 2.027 -2.672
C -1.215 3.399 -2.565
O -3.155 2.049 -1.505
O -2.903 2.037 -3.984
C -0.940 0.125 -1.304
H 2.739 -1.258 6.267
H 1.718 0.161 5.900
H 3.232 -0.083 5.015
H 1.057 -2.568 2.408
H -0.437 -2.025 3.137
H -0.466 -0.077 1.397
H 0.835 -2.496 0.049
H 1.074 -2.403 -2.291
H 0.488 -1.505 -4.508
H -1.041 0.462 -4.687
H -1.836 4.290 -2.633
H -0.516 3.356 -3.396
H -0.699 3.364 -1.610
H -1.390 0.578 -0.433

Vibrational wavenumbers, cm⁻¹: 15, 22, 27, 45, 71, 91, 110, 151, 168, 180, 202, 222, 253, 266, 285, 303, 315, 345, 386, 432, 451, 482, 504, 541, 580, 589, 629, 689, 700, 717, 776, 803, 836, 893, 922, 934, 942, 966, 975, 980, 990, 1003, 1014, 1030, 1104, 1116, 1127, 1183, 1186, 1186, 1196, 1219, 1237, 1245, 1298, 1324, 1343, 1346, 1351, 1378, 1398, 1457, 1459, 1462, 1465, 1480, 1497, 1509, 1512, 1621, 1645, 1714, 1798, 3035, 3059, 3067, 3103, 3140, 3150, 3166, 3175, 3177, 3179, 3182, 3200, 3204, 3216
Zero-point energy: 152.6 kcal/mol
Entropy at 298.15 K (vibrations below 60 cm^-1 counted as 60): 565.4 J/(mol K)
Rotational constants (GHz): 0.829, 0.159, 0.141